**Interaction energies, calculated (gas phase, molecules kept rigid in the shapes that they have in contact, zero with the same shapes far apart, machine-learned potential, ±0.4 kJ/mol)**

**COCOCN and methylamine (CN), H···N**

distance (Å),energy (kJ/mol)
1.81,-15
2.01,-26
2.21,-29
2.41,-27
2.61,-24
2.91,-18
3.21,-13
3.71,-7
4.21,-3
5.21,-1
6.21,0
8.21,0

**C/N=C(/C)N and ammonia (N), H···N**

distance (Å),energy (kJ/mol)
1.72,-11
1.92,-22
2.12,-24
2.32,-23
2.52,-20
2.82,-16
3.12,-12
3.62,-8
4.12,-5
5.12,-3
6.12,-1
8.12,-1

**FCCOCF and furan (c1ccoc1), C···C**

distance (Å),energy (kJ/mol)
2.99,-12
3.19,-19
3.39,-20
3.59,-19
3.79,-17
4.09,-14
4.39,-11
4.89,-7
5.39,-4
6.39,-2
7.39,-1
9.39,0

**CBCP(C)C and acetylene (C#C), P···C**

distance (Å),energy (kJ/mol)
3.32,-8
3.52,-12
3.72,-13
3.92,-12
4.12,-11
4.42,-9
4.72,-7
5.22,-4
5.72,-3
6.72,-1
7.72,-1
9.72,0

**C/N=C/Br and tetrahydrofuran (C1CCOC1), Br···C**

distance (Å),energy (kJ/mol)
3.62,-11
3.82,-20
4.02,-22
4.22,-21
4.42,-19
4.72,-14
5.02,-11
5.52,-7
6.02,-4
7.02,-2
8.02,-1
10.02,0

**dimethyl sulfide (CSC) and dimethyl ether (COC), S···C**

distance (Å),energy (kJ/mol)
3.41,-8
3.61,-15
3.81,-16
4.01,-15
4.21,-14
4.51,-10
4.81,-8
5.31,-5
5.81,-3
6.81,-1
7.81,-1
9.81,0